Calculated proton affinities (gas phase, 298.15 K, ±0.03 eV)

CC(=O)NC=CCc1ccccc1:

| ion formed | atom | proton affinity (eV) |
| --- | --- | --- |
| CC(=[OH+])NC=CCc1ccccc1 | O | 9.386 |

c1nnnn1CNCC1CCCC2CNCNCCC21:

| ion formed | atom | proton affinity (eV) |
| --- | --- | --- |
| c1nnnn1CNCC1CCCC2CNC[NH2+]CCC21 | N | 10.407 |
| c1nnnn1CNCC1CCCC2C[NH2+]CNCCC12 | N | 10.292 |
| c1nnnn1C[NH2+]CC1CCCC2CNCNCCC21 | N | 9.754 |
| c1n[nH+]nn1CNCC1CCCC2CNCNCCC21 | N | 9.449 |
| c1[nH+]nnn1CNCC1CCCC2CNCNCCC21 | N | 9.318 |

O=C(Nc1nnon1)C1(C(F)Oc2cnnc(Cl)c2)CCOCO1:

| ion formed | atom | proton affinity (eV) |
| --- | --- | --- |
| O=C(Nc1nnon1)C1(C(F)Oc2c[nH+]nc(Cl)c2)CCOCO1 | N | 9.493 |
| O=C(Nc1nnon1)C1(C(F)Oc2cn[nH+]c(Cl)c2)CCOCO1 | N | 9.491 |
| [OH+]=C(Nc1nnon1)C1(C(F)Oc2cnnc(Cl)c2)CCOCO1 | O | 8.544 |
| O=C(Nc1n[nH+]on1)C1(C(F)Oc2cnnc(Cl)c2)CCOCO1 | N | 7.700 |

C=CC1CCc2[nH]cnc2CC1C=C:

| ion formed | atom | proton affinity (eV) |
| --- | --- | --- |
| C=CC1CCc2[nH]c[nH+]c2CC1C=C | N | 10.193 |

CC(C[N+](=O)[O-])C(=O)O:

| ion formed | atom | proton affinity (eV) |
| --- | --- | --- |
| CC(C[N+](=O)[O-])C(O)=[OH+] | O | 8.526 |

CS(=O)(=O)CCCCCC(=O)O:

| ion formed | atom | proton affinity (eV) |
| --- | --- | --- |
| CS(=O)(=O)CCCCCC(O)=[OH+] | O | 9.205 |
| CS(=O)(=[OH+])CCCCCC(=O)O | O | 8.682 |

NC(=O)c1cccc(NCC2CC2)c1:

| ion formed | atom | proton affinity (eV) |
| --- | --- | --- |
| NC(=O)c1cccc([NH2+]CC2CC2)c1 | N | 9.615 |
| NC(=[OH+])c1cccc(NCC2CC2)c1 | O | 9.515 |